# Bond strengths (computed, gas phase, 298.15 K, machine-learned potential, ±2 kJ/mol)

## CS(=O)(=O)C1NC1COC1CCSCC1

| bond | radicals formed | bond dissociation enthalpy (kJ/mol) |
| --- | --- | --- |
| C-H | CS(=O)(=O)C1N[C]1COC1CCSCC1 + hydrogen atom, [H] | 441 |
| C-H | CS(=O)(=O)[C]1NC1COC1CCSCC1 + hydrogen atom, [H] | 439 |
| C-H | [CH2]S(=O)(=O)C1NC1COC1CCSCC1 + hydrogen atom, [H] | 437 |
| C-H | CS(=O)(=O)C1NC1COC1[CH]CSCC1 + hydrogen atom, [H] | 411 |
| N-H | CS(=O)(=O)C1[N]C1COC1CCSCC1 + hydrogen atom, [H] | 404 |
| C-H | CS(=O)(=O)C1NC1CO[C]1CCSCC1 + hydrogen atom, [H] | 401 |
| C-H | CS(=O)(=O)C1NC1[CH]OC1CCSCC1 + hydrogen atom, [H] | 394 |
| C-C | CS(=O)(=O)C1[CH]N1 + [CH2]OC1CCSCC1 | 392 |
| C-H | CS(=O)(=O)C1NC1COC1C[CH]SCC1 + hydrogen atom, [H] | 391 |
| C-O | CS(=O)(=O)C1NC1C[O] + [CH]1CCSCC1 | 368 |
| C-O | [CH2]C1NC1S(C)(=O)=O + [O]C1CCSCC1 | 356 |
| C-S | C[S](=O)=O + [CH]1NC1COC1CCSCC1 | 328 |
| C-S | methyl radical, [CH3] + O=[S](=O)C1NC1COC1CCSCC1 | 308 |

## NCc1ncc(Br)cn1

| bond | radicals formed | bond dissociation enthalpy (kJ/mol) |
| --- | --- | --- |
| C-H | NCc1n[c]c(Br)cn1 + hydrogen atom, [H] | 449 |
| N-H | [NH]Cc1ncc(Br)cn1 + hydrogen atom, [H] | 419 |
| C-C | [CH2]N + Brc1cn[c]nc1 | 400 |
| C-Br | NCc1nc[c]cn1 + bromine atom, [Br] | 344 |
| C-N | amino radical, [NH2] + [CH2]c1ncc(Br)cn1 | 317 |
| C-H | N[CH]c1ncc(Br)cn1 + hydrogen atom, [H] | 315 |

## C=CC=C(C=O)NC(C)=O

| bond | radicals formed | bond dissociation enthalpy (kJ/mol) |
| --- | --- | --- |
| C-C | vinyl radical, [CH]=C + [CH]=C(C=O)NC(C)=O | 485 |
| C-N | C=CC=[C]C=O + CC([NH])=O | 470 |
| C-H | [CH]=CC=C(C=O)NC(C)=O + hydrogen atom, [H] | 469 |
| C-H | C=C[C]=C(C=O)NC(C)=O + hydrogen atom, [H] | 430 |
| C-C | C=CC=[C]NC(C)=O + formyl radical, [CH]=O | 413 |
| C-H | [CH2]C(=O)NC(C=O)=CC=C + hydrogen atom, [H] | 411 |
| N-H | C=CC=C(C=O)[N]C(C)=O + hydrogen atom, [H] | 394 |
| C-H | C=[C]C=C(C=O)NC(C)=O + hydrogen atom, [H] | 391 |
| C-H | C=CC=C([C]=O)NC(C)=O + hydrogen atom, [H] | 384 |
| C-C | C=CC=C(C=O)N[C]=O + methyl radical, [CH3] | 373 |
| C-N | C=CC=C([NH])C=O + acetyl radical, C[C]=O | 329 |

## CCCNC(=O)OCC=O

| bond | radicals formed | bond dissociation enthalpy (kJ/mol) |
| --- | --- | --- |
| N-H | CCC[N]C(=O)OCC=O + hydrogen atom, [H] | 451 |
| C-N | CCC[NH] + O=[C]OCC=O | 436 |
| C-H | [CH2]CCNC(=O)OCC=O + hydrogen atom, [H] | 424 |
| C-O | CCCN[C]=O + [O]CC=O | 417 |
| C-H | C[CH]CNC(=O)OCC=O + hydrogen atom, [H] | 414 |
| C-N | [CH2]CC + [NH]C(=O)OCC=O | 407 |
| C-H | CC[CH]NC(=O)OCC=O + hydrogen atom, [H] | 395 |
| C-C | methyl radical, [CH3] + [CH2]CNC(=O)OCC=O | 379 |
| C-H | CCCNC(=O)OC[C]=O + hydrogen atom, [H] | 374 |
| C-H | CCCNC(=O)O[CH]C=O + hydrogen atom, [H] | 366 |
| C-C | ethyl radical, [CH2]C + [CH2]NC(=O)OCC=O | 351 |
| C-C | [CH2]OC(=O)NCCC + formyl radical, [CH]=O | 340 |
| C-O | CCCNC([O])=O + [CH2]C=O | 336 |

## CC(C)(C)CC=Cc1cccc(S)c1

| bond | radicals formed | bond dissociation enthalpy (kJ/mol) |
| --- | --- | --- |
| C-C | [CH]=CCC(C)(C)C + Sc1c[c]ccc1 | 489 |
| C-H | CC(C)(C)CC=Cc1cc[c]c(S)c1 + hydrogen atom, [H] | 474 |
| C-H | CC(C)(C)CC=Cc1[c]ccc(S)c1 + hydrogen atom, [H] | 471 |
| C-H | CC(C)(C)CC=Cc1c[c]cc(S)c1 + hydrogen atom, [H] | 470 |
| C-H | CC(C)(C)CC=Cc1[c]c(S)ccc1 + hydrogen atom, [H] | 469 |
| C-H | CC(C)(C)C[C]=Cc1cccc(S)c1 + hydrogen atom, [H] | 448 |
| C-H | CC(C)(C)CC=[C]c1cccc(S)c1 + hydrogen atom, [H] | 435 |
| C-H | [CH2]C(C)(C)CC=Cc1cccc(S)c1 + hydrogen atom, [H] | 427 |
| C-C | [CH2]C(C)(C)C + [CH]=Cc1cccc(S)c1 | 425 |
| C-C | methyl radical, [CH3] + C[C](C)CC=Cc1cccc(S)c1 | 367 |
| C-S | CC(C)(C)CC=Cc1c[c]ccc1 + sulfanyl radical, [SH] | 366 |
| C-H | CC(C)(C)[CH]C=Cc1cccc(S)c1 + hydrogen atom, [H] | 353 |
| S-H | CC(C)(C)CC=Cc1cccc([S])c1 + hydrogen atom, [H] | 336 |
| C-C | tert-butyl radical, C[C](C)C + [CH2]C=Cc1cccc(S)c1 | 285 |

## C#CC1CC(C=O)CCC1=O

| bond | radicals formed | bond dissociation enthalpy (kJ/mol) |
| --- | --- | --- |
| C-H | [C]#CC1CC(C=O)CCC1=O + hydrogen atom, [H] | 558 |
| C-C | [C]#C + O=CC1C[CH]C(=O)CC1 | 482 |
| C-H | C#CC1[CH]C(C=O)CCC1=O + hydrogen atom, [H] | 421 |
| C-H | C#CC1CC(C=O)[CH]CC1=O + hydrogen atom, [H] | 414 |
| C-H | C#CC1CC(C=O)C[CH]C1=O + hydrogen atom, [H] | 384 |
| C-H | C#CC1CC([C]=O)CCC1=O + hydrogen atom, [H] | 375 |
| C-H | C#CC1C[C](C=O)CCC1=O + hydrogen atom, [H] | 367 |
| C-H | C#C[C]1CC(C=O)CCC1=O + hydrogen atom, [H] | 351 |
| C-C | C#CC1C[CH]CCC1=O + formyl radical, [CH]=O | 346 |

## NCCOC(=O)CC(F)(F)F

| bond | radicals formed | bond dissociation enthalpy (kJ/mol) |
| --- | --- | --- |
| C-F | NCCOC(=O)C[C](F)F + fluorine atom, [F] | 528 |
| N-H | [NH]CCOC(=O)CC(F)(F)F + hydrogen atom, [H] | 423 |
| C-H | NCCOC(=O)[CH]C(F)(F)F + hydrogen atom, [H] | 420 |
| C-O | NCC[O] + O=[C]CC(F)(F)F | 419 |
| C-H | NC[CH]OC(=O)CC(F)(F)F + hydrogen atom, [H] | 414 |
| C-C | [CH2]C(=O)OCCN + F[C](F)F | 392 |
| C-O | [CH2]CN + [O]C(=O)CC(F)(F)F | 387 |
| C-C | NCCO[C]=O + [CH2]C(F)(F)F | 386 |
| C-H | N[CH]COC(=O)CC(F)(F)F + hydrogen atom, [H] | 376 |
| C-N | amino radical, [NH2] + [CH2]COC(=O)CC(F)(F)F | 365 |
| C-C | [CH2]N + [CH2]OC(=O)CC(F)(F)F | 350 |